Relaxed molecules, calculated positions (Å). Atoms in no particular order

{"atoms": ["C", "H", "H", "H", "C", "C", "H", "C", "C", "H", "H", "H", "H", "H", "H", "F", "H", "H", "N", "O", "C"],
 "positions": [[-0.68, -0.61, -0.61], [-0.37, -0.54, -1.65], [1.9, 0.49, -1.46], [1.79, -1.26, -1.73], [0.21, -0.66, 0.38], [-2.15, -0.65, -0.35], [3.38, -0.52, 1.27], [-2.48, 1.66, -0.04], [2.16, -0.49, -1.06], [-0.14, -0.71, 1.41], [1.9, -0.57, 2.29], [-2.34, -0.79, 0.72], [-3.07, 2.49, -0.43], [-1.42, 1.91, -0.12], [3.24, -0.57, -0.99], [2.34, 1.18, 1.43], [-2.73, 1.51, 1.02], [-2.63, -1.46, -0.89], [1.59, -0.7, 0.26], [-2.82, 0.52, -0.8], [2.34, -0.22, 1.35]]}

Bonds of each atom but hydrogen, with their lengths:
C1: H2 1.09, C5 1.33, C6 1.49
C5: C1 1.33, H10 1.09, N19 1.39
C6: C1 1.49, H12 1.10, H18 1.09, O20 1.42
C8: H13 1.09, H14 1.09, H17 1.10, O20 1.41
C9: H3 1.09, H4 1.09, H15 1.09, N19 1.45
F16: C21 1.40
N19: C5 1.39, C9 1.45, C21 1.41
O20: C6 1.42, C8 1.41
C21: H7 1.09, H11 1.10, F16 1.40, N19 1.41

Double bond: C1=C5

C1=C5 E: C6 and N19 on opposite sides

SMILES: COC/C=C/N(C)CF

Atoms in the order of the SMILES: C8, O20, C6, C1, C5, N19, C9, C21, F16


{"atoms": ["H", "H", "H", "H", "C", "H", "H", "H", "H", "C", "H", "H", "H", "H", "H", "H", "P", "H", "C", "C", "O", "C", "H", "C", "C", "H", "C", "C", "O", "H", "H"],
 "positions": [[1.27, 5.05, 1.0], [0.23, -3.14, 0.67], [-2.75, -1.51, -0.45], [0.4, -0.83, -2.93], [0.34, 3.37, 0.13], [0.87, -1.23, 3.11], [1.45, 0.84, 0.04], [-2.9, -1.12, -2.18], [-1.65, -2.26, -1.64], [1.18, -1.18, -2.25], [0.67, 3.76, 2.18], [-1.33, 2.07, -0.18], [-1.55, -3.17, 0.7], [1.73, -1.18, 1.55], [0.63, 1.24, -1.46], [-0.48, 1.81, 1.33], [-0.71, -0.95, 1.31], [0.47, 3.74, -0.88], [0.47, 0.94, -0.43], [-0.34, 2.04, 0.27], [-1.33, -0.24, -1.28], [0.78, 4.1, 1.16], [1.57, -2.13, -2.6], [-2.2, -1.35, -1.39], [-0.21, -0.42, -0.45], [1.99, -0.45, -2.22], [-0.66, -2.79, 1.19], [0.92, -0.73, 2.13], [0.64, -1.43, -0.96], [1.14, 0.32, 2.31], [-0.66, -3.17, 2.21]]}

Bonds of each atom but hydrogen, with their lengths:
C5: H18 1.08, C20 1.50, C22 1.34
C10: H4 1.09, H23 1.08, H26 1.09, O29 1.42
P17: C25 1.90, C27 1.84, C28 1.84
C19: H7 1.09, H15 1.08, C20 1.53, C25 1.52
C20: C5 1.50, H12 1.09, H16 1.09, C19 1.53
O21: C24 1.41, C25 1.41
C22: H1 1.08, C5 1.34, H11 1.08
C24: H3 1.10, H8 1.08, H9 1.09, O21 1.41
C25: P17 1.90, C19 1.52, O21 1.41, O29 1.42
C27: H2 1.09, H13 1.08, P17 1.84, H31 1.09
C28: H6 1.10, H14 1.09, P17 1.84, H30 1.09
O29: C10 1.42, C25 1.42

Double bond: C5=C22

SMILES: C=CCCC(OC)(OC)P(C)C

Atoms in the order of the SMILES: C22, C5, C20, C19, C25, O29, C10, O21, C24, P17, C27, C28


{"atoms": ["O", "H", "H", "H", "N", "H", "C", "H", "H", "C", "C", "O", "C", "C", "H", "C", "H", "H", "C", "C", "H", "H", "H", "C", "H", "C", "C", "H", "H"],
 "positions": [[-1.82, -0.27, 0.89], [-1.57, 1.89, -1.54], [-0.5, 1.01, -3.63], [1.4, -0.1, -0.63], [-1.21, 1.92, 1.08], [1.46, -1.21, -2.88], [1.77, -1.94, 2.31], [-0.77, -1.05, -1.39], [-1.75, 0.45, 2.84], [-0.31, 0.02, -3.23], [0.88, 0.36, -1.47], [0.42, -1.95, 2.18], [1.05, 0.12, 2.71], [-0.59, -0.02, -1.71], [-0.79, -0.72, -3.86], [1.19, -0.16, -2.9], [3.24, -0.42, 2.8], [0.99, 1.18, 2.92], [2.21, -0.7, 2.64], [-1.46, -0.43, 2.28], [-2.66, 0.51, -1.41], [1.91, 0.39, -3.5], [2.26, -2.88, 2.15], [-0.01, -0.68, 2.43], [1.0, 1.44, -1.42], [-1.56, 0.94, 0.36], [-1.68, 0.88, -1.14], [-1.06, 2.74, 0.5], [-2.03, -1.3, 2.61]]}

Bonds of each atom but hydrogen, with their lengths:
O1: C20 1.44, C26 1.35
N5: C26 1.27, H28 1.02
C7: O12 1.36, C19 1.36, H23 1.07
C10: H3 1.08, C14 1.55, H15 1.08, C16 1.55
C11: H4 1.09, C14 1.54, C16 1.55, H25 1.09
O12: C7 1.36, C24 1.36
C13: H18 1.08, C19 1.42, C24 1.36
C14: H8 1.09, C10 1.55, C11 1.54, C27 1.52
C16: H6 1.08, C10 1.55, C11 1.55, H22 1.09
C19: C7 1.36, C13 1.42, H17 1.08
C20: O1 1.44, H9 1.08, C24 1.48, H29 1.09
C24: O12 1.36, C13 1.36, C20 1.48
C26: O1 1.35, N5 1.27, C27 1.51
C27: H2 1.09, C14 1.52, H21 1.08, C26 1.51

Double bond: N5=C26
Aromatic bonds: C7:O12, C7:C19, O12:C24, C13:C19, C13:C24

SMILES: N=C(CC1CCC1)OCc1ccco1

Atoms in the order of the SMILES: N5, C26, C27, C14, C10, C16, C11, O1, C20, C24, C13, C19, C7, O12


{"atoms": ["H", "O", "O", "F", "C", "H", "F", "C", "H", "C", "H", "H", "H", "O", "C", "C", "O"],
 "positions": [[2.09, -0.69, 1.05], [-0.55, 1.67, -1.85], [-0.92, -0.88, -0.06], [0.89, -2.88, 1.6], [1.31, -2.55, 0.35], [1.95, -0.81, -0.7], [2.53, -3.13, 0.17], [0.12, -0.37, 0.25], [-2.56, 2.79, -1.96], [-1.25, 1.96, -0.92], [-1.8, 1.14, 0.97], [-0.78, 2.6, 1.06], [0.61, -2.97, -0.37], [-2.42, 2.62, -1.02], [-0.95, 1.66, 0.53], [1.46, -1.06, 0.24], [0.24, 0.91, 0.65]]}

Bonds of each atom but hydrogen, with their lengths:
O2: C10 1.20
O3: C8 1.20
F4: C5 1.36
C5: F4 1.36, F7 1.36, H13 1.09, C16 1.50
F7: C5 1.36
C8: O3 1.20, C16 1.51, O17 1.35
C10: O2 1.20, O14 1.35, C15 1.51
O14: H9 0.97, C10 1.35
C15: C10 1.51, H11 1.09, H12 1.09, O17 1.41
C16: H1 1.09, C5 1.50, H6 1.09, C8 1.51
O17: C8 1.35, C15 1.41

Double bonds: O2=C10, O3=C8

SMILES: O=C(O)COC(=O)CC(F)F

Atoms in the order of the SMILES: O2, C10, O14, C15, O17, C8, O3, C16, C5, F7, F4


{"atoms": ["H", "C", "H", "C", "H", "O", "C", "O", "C", "H", "C", "S", "H", "C", "H", "C", "H", "H", "H", "H", "C", "C", "H", "N", "C"],
 "positions": [[0.85, 1.79, -2.8], [1.13, 2.59, -0.86], [-0.74, -3.43, -0.22], [-0.99, 1.5, -1.73], [0.94, 0.6, -1.5], [0.55, 3.29, -0.07], [0.51, 1.57, -1.78], [2.46, 2.64, -1.02], [-0.96, -0.06, 0.23], [2.79, 3.31, -0.41], [-1.6, 1.15, -0.39], [-1.88, 1.73, -3.07], [0.49, -4.33, 1.64], [0.29, -2.34, 1.31], [0.08, 1.02, 1.76], [-1.18, -1.33, -0.32], [-1.84, -1.43, -1.17], [1.24, -3.38, 2.77], [1.18, -0.97, 2.71], [-2.67, 1.01, -0.54], [0.52, -1.08, 1.86], [-0.56, -2.45, 0.21], [-1.46, 2.02, 0.26], [0.96, -3.46, 1.81], [-0.1, 0.05, 1.32]]}

Bonds of each atom but hydrogen, with their lengths:
C2: O6 1.20, C7 1.51, O8 1.34
C4: C7 1.50, C11 1.51, S12 1.62
O6: C2 1.20
C7: H1 1.10, C2 1.51, C4 1.50, H5 1.10
O8: C2 1.34, H10 0.96
C9: C11 1.50, C16 1.40, C25 1.39
C11: C4 1.51, C9 1.50, H20 1.09, H23 1.09
S12: C4 1.62
C14: C21 1.39, C22 1.39, N24 1.40
C16: C9 1.40, H17 1.08, C22 1.39
C21: C14 1.39, H19 1.08, C25 1.40
C22: H3 1.09, C14 1.39, C16 1.39
N24: H13 1.00, C14 1.40, H18 1.00
C25: C9 1.39, H15 1.08, C21 1.40

Double bonds: C2=O6, C4=S12
Aromatic bonds: C9:C16, C9:C25, C14:C21, C14:C22, C16:C22, C21:C25

SMILES: Nc1ccc(CC(=S)CC(=O)O)cc1

Atoms in the order of the SMILES: N24, C14, C22, C16, C9, C11, C4, S12, C7, C2, O6, O8, C25, C21


{"atoms": ["H", "H", "C", "H", "O", "H", "C", "O", "H", "C", "O", "C", "H", "C", "O", "H", "H", "N", "H", "O"],
 "positions": [[-0.85, -2.07, 0.42], [2.43, -2.89, 1.45], [-0.16, -1.34, -0.01], [-0.1, -1.55, -1.08], [2.06, -0.61, 0.57], [0.82, -3.46, 1.12], [-0.36, 1.06, -0.84], [-0.1, 3.43, -0.49], [-2.55, 0.74, 0.18], [1.23, -1.52, 0.57], [1.03, 1.22, -1.03], [-0.96, 2.42, -0.48], [0.76, 3.02, -0.72], [-0.75, 0.04, 0.23], [-2.15, -0.14, 0.22], [-0.83, 0.74, -1.78], [-0.42, 0.41, 1.21], [1.51, -2.73, 1.08], [1.52, 0.63, -0.42], [-2.13, 2.57, -0.2]]}

Bonds of each atom but hydrogen, with their lengths:
C3: H1 1.09, H4 1.09, C10 1.52, C14 1.52
O5: C10 1.23
C7: O11 1.41, C12 1.53, C14 1.53, H16 1.10
O8: C12 1.33, H13 0.98
C10: C3 1.52, O5 1.23, N18 1.34
O11: C7 1.41, H19 0.98
C12: C7 1.53, O8 1.33, O20 1.21
C14: C3 1.52, C7 1.53, O15 1.41, H17 1.10
O15: H9 0.97, C14 1.41
N18: H2 1.00, H6 1.01, C10 1.34
O20: C12 1.21

Double bonds: O5=C10, C12=O20

C14 [C@H]: H17, O15, C7 anticlockwise seen from C3
C7 [C@H]: H16, O11, C12 anticlockwise seen from C14

SMILES: NC(=O)C[C@H](O)[C@H](O)C(=O)O

Atoms in the order of the SMILES: N18, C10, O5, C3, C14, O15, C7, O11, C12, O20, O8


{"atoms": ["C", "C", "H", "H", "C", "C", "O", "H", "H", "O", "O", "H", "C", "H", "C", "H", "O", "H", "C", "O", "H", "H"],
 "positions": [[1.0, 0.7, 1.53], [1.45, 0.02, -1.61], [0.46, -1.24, -2.54], [-2.4, 0.57, 1.23], [-1.97, 0.4, -1.36], [-0.41, 0.39, 1.97], [-0.72, 0.29, 3.13], [-2.94, 0.82, -1.12], [-1.58, 0.84, -2.27], [0.53, -1.94, -0.66], [0.9, -0.4, -2.75], [2.74, -0.29, 0.78], [1.69, -0.53, 0.91], [1.0, 1.51, 0.8], [1.15, -0.92, -0.43], [-2.08, -0.68, -1.49], [2.12, 1.0, -1.5], [1.55, 1.0, 2.41], [-1.45, 0.13, 0.9], [-1.04, 0.68, -0.33], [1.6, -1.39, 1.57], [-1.59, -0.95, 0.82]]}

Bonds of each atom but hydrogen, with their lengths:
C1: C6 1.51, C13 1.54, H14 1.09, H18 1.08
C2: O11 1.33, C15 1.54, O17 1.19
C5: H8 1.08, H9 1.08, H16 1.09, O20 1.42
C6: C1 1.51, O7 1.20, C19 1.51
O7: C6 1.20
O10: C15 1.22
O11: C2 1.33, H3 0.97
C13: C1 1.54, H12 1.08, C15 1.50, H21 1.09
C15: C2 1.54, O10 1.22, C13 1.50
O17: C2 1.19
C19: H4 1.10, C6 1.51, O20 1.41, H22 1.09
O20: C5 1.42, C19 1.41

Double bonds: C2=O17, C6=O7, O10=C15

SMILES: COCC(=O)CCC(=O)C(=O)O

Atoms in the order of the SMILES: C5, O20, C19, C6, O7, C1, C13, C15, O10, C2, O17, O11


{"atoms": ["C", "H", "C", "C", "H", "H", "H", "H", "H", "F", "O", "C", "H", "O", "H", "H", "C"],
 "positions": [[-0.18, 0.51, -0.9], [1.13, 1.64, 2.11], [-0.93, -0.69, -0.41], [-0.75, -2.0, -1.05], [0.78, 2.29, -0.19], [0.74, 0.2, -1.38], [1.62, -0.74, 0.74], [-1.85, -0.51, 0.12], [-0.79, 1.04, -1.64], [-1.03, 2.09, 0.65], [-0.11, -1.71, 0.2], [0.15, 1.49, 0.21], [0.07, 0.24, 1.94], [1.95, 0.11, 1.06], [-1.54, -2.74, -0.99], [-0.07, -2.08, -1.89], [0.81, 0.86, 1.42]]}

Bonds of each atom but hydrogen, with their lengths:
C1: C3 1.50, H6 1.08, H9 1.10, C12 1.52
C3: C1 1.50, C4 1.47, H8 1.08, O11 1.44
C4: C3 1.47, O11 1.43, H15 1.08, H16 1.08
F10: C12 1.39
O11: C3 1.44, C4 1.43
C12: C1 1.52, H5 1.09, F10 1.39, C17 1.52
O14: H7 0.97, C17 1.41
C17: H2 1.09, C12 1.52, H13 1.10, O14 1.41

C12 [C@H]: H5, F10, C1 anticlockwise seen from C17

SMILES: OC[C@H](F)C[C@H]1CO1

Atoms in the order of the SMILES: O14, C17, C12, F10, C1, C3, C4, O11